**Bond lengths and angles (computed, gas phase, atoms numbered as in the SMILES, hydrogens last)**

FC(F)[C@H](Cl)CCCCl:

bond	length (Å)
F1-C2	1.358
C2-F3	1.352
C2-C4	1.516
C4-Cl5	1.789
C4-C6	1.516
C6-C7	1.524
C7-C8	1.514
C8-Cl9	1.791
C2-H10	1.088
C4-H11	1.088
C6-H12	1.091
C6-H13	1.089
C7-H14	1.090
C7-H15	1.092
C8-H16	1.087
C8-H17	1.085

angle	value (degrees)
F1-C2-F3	107.2
F1-C2-C4	108.5
F3-C2-C4	111.0
C2-C4-Cl5	107.4
C2-C4-C6	112.6
Cl5-C4-C6	111.9
C4-C6-C7	114.2
C6-C7-C8	114.9
C7-C8-Cl9	111.9

CC(=O)N[C@H]1C[C@H]2[C@@H](NO)C[C@H](NC(=O)c3cc[nH]n3)CC[C@@]21Cl:

bond	length (Å)
C1-C2	1.508
C2=O3	1.218
C2-N4	1.367
N4-C5	1.426
C5-C6	1.545
C6-C7	1.543
C7-C8	1.514
C8-N9	1.458
N9-O10	1.432
C8-C11	1.534
C11-C12	1.536
C12-N13	1.457
N13-C14	1.343
C14=O15	1.229
C14-C16	1.483
C16:C17	1.407
C17:C18	1.374
C18:N19	1.355
N19:N20	1.337
C12-C21	1.535
C21-C22	1.541
C22-C23	1.508
C23-Cl24	1.804
C23-C5	1.561
C23-C7	1.543
N20:C16	1.332
C1-H25	1.086
C1-H26	1.089
C1-H27	1.088
N4-H28	1.005
C5-H29	1.089
C6-H30	1.090
C6-H31	1.087
C7-H32	1.096
C8-H33	1.098
N9-H34	1.014
O10-H35	0.971
C11-H36	1.094
C11-H37	1.089
C12-H38	1.088
N13-H39	1.007
C17-H40	1.074
C18-H41	1.075
N19-H42	1.003
C21-H43	1.094
C21-H44	1.090
C22-H45	1.091
C22-H46	1.092

angle	value (degrees)
C1-C2-O3	122.3
C1-C2-N4	115.1
O3-C2-N4	122.6
C2-N4-C5	121.1
N4-C5-C6	119.8
N4-C5-C23	120.7
C6-C5-C23	88.2
C5-C6-C7	85.9
C6-C7-C8	128.9
C6-C7-C23	88.9
C8-C7-C23	123.6
C7-C8-N9	112.2
C7-C8-C11	108.8
N9-C8-C11	109.5